**Isomers (calculated, isolated molecules, 298.15 K, ±0.2 kcal/mol)**

**C11H21NO**

isomer,ΔH relative to the lowest isomer listed (kcal/mol)
C=C(C)C/C(=N/CC(C)(C)C)OC,4.4
C=C(C)C/C(=N\CC(C)(C)C)OC,0.0

**C8H13NO3**

isomer,ΔH relative to the lowest isomer listed (kcal/mol)
NCC[C@@H](O)[C@@H](O)c1ccco1,0.0
NCC[C@@H](O)[C@H](O)c1ccco1,0.7